**Calculated reaction energies (isolated molecules, 298.15 K, ±0.03 eV)**

{"reaction": "NC(=O)CC=CCBr + chlorine, ClCl → NC(=O)CC=CC(Cl)Br + hydrogen chloride, Cl", "type": "chlorination of a saturated carbon", "delta_h_ev": -1.076}
{"reaction": "NC(=O)CC=CCCO + 1,3-butadiene, C=CC=C → NC(=O)CC1CC=CCC1CCO", "type": "Diels-Alder reaction with 1,3-butadiene", "delta_h_ev": -1.570}
{"reaction": "NCC=CCON=O + 1,3-butadiene, C=CC=C → NCC1CC=CCC1CON=O", "type": "Diels-Alder reaction with 1,3-butadiene", "delta_h_ev": -1.757}
{"reaction": "NCC=CCO[N+](=O)[O-] + chlorine, ClCl → NC(Cl)C=CCO[N+](=O)[O-] + hydrogen chloride, Cl", "type": "chlorination of a saturated carbon", "delta_h_ev": -1.472}